**Binding of pairs of molecules (computed, gas phase, best geometry found, against the relaxed molecules far apart, ±0.4 kJ/mol)**

| pair | binding energy (kJ/mol) | closest contact |
| --- | --- | --- |
| ClCCSCBr with COC (dimethyl ether) | 15 | H···O 2.20 Å |
| c1ccsc1 (thiophene) with N#Cc1ccccc1 (benzonitrile) | 20 | C···H 2.69 Å |
| CC(=O)[C@@H]1CO1 with c1cc[nH]c1 (pyrrole) | 32 | O···H 2.29 Å |
| [SH-] (hydrosulfide) with F (hydrogen fluoride) | 98 | S···H 1.99 Å |